Computed bonds broken and formed (isolated molecules, 298.15 K, bond dissociation enthalpies in kcal/mol, ±0.5 kcal/mol)

NCNC(=O)CC=O + methane (C) → CN(CN)C(=O)CC=O + hydrogen ([H][H])
Broken: N-H in NCNC(=O)CC=O 110.5, C-H in methane (C) 104.7
Formed: N-C in CN(CN)C(=O)CC=O 90.2, H-H in hydrogen ([H][H]) 104.1
ΔH = 215.2 - 194.3 = 20.9 kcal/mol

CC(=O)C[SiH3] + methane (C) → CC[SiH3] + acetaldehyde (CC=O)
Broken: C-C in CC(=O)C[SiH3] 82.5, C-H in methane (C) 104.7
Formed: C-C in CC[SiH3] 86.4, C-H in acetaldehyde (CC=O) 89.1
ΔH = 187.2 - 175.5 = 11.7 kcal/mol

O=[N+]([O-])c1cnns1 + methane (C) → Cc1cnns1 + O=[NH+][O-]
Broken: C-N in O=[N+]([O-])c1cnns1 68.4, C-H in methane (C) 104.7
Formed: C-C in Cc1cnns1 109.9, N-H in O=[NH+][O-] 70.4
ΔH = 173.1 - 180.3 = -7.2 kcal/mol